A relaxed molecule, computed positions (nm). Atoms in the order of the SMILES, hydrogens last

O=C(CCc1ccccc1)SCOC(F)(F)F

Bonds of each atom but hydrogen, with their lengths:
O1: C2 0.1203
C2: O1 0.1203, C3 0.1508, S11 0.1787
C3: C2 0.1508, C4 0.1538, H18 0.1091, H19 0.1091
C4: C3 0.1538, C5 0.1505, H20 0.1091, H21 0.1089
C5: C4 0.1505, C6 0.1394, C10 0.1393
C6: C5 0.1394, C7 0.1392, H22 0.1083
C7: C6 0.1392, C8 0.1390, H23 0.1080
C8: C7 0.1390, C9 0.1392, H24 0.1081
C9: C8 0.1392, C10 0.1391, H25 0.1081
C10: C5 0.1393, C9 0.1391, H26 0.1084
S11: C2 0.1787, C12 0.1780
C12: S11 0.1780, O13 0.1436, H27 0.1087, H28 0.1089
O13: C12 0.1436, C14 0.1341
C14: O13 0.1341, F15 0.1320, F16 0.1335, F17 0.1340
F15: C14 0.1320
F16: C14 0.1335
F17: C14 0.1340

atom x y z
O1 0.2130 -0.0991 -0.0910
C2 0.1840 -0.0766 0.0236
C3 0.1436 -0.1833 0.1222
C4 0.0118 -0.2483 0.0769
C5 -0.1002 -0.1479 0.0711
C6 -0.1315 -0.0834 -0.0485
C7 -0.2293 0.0156 -0.0521
C8 -0.2970 0.0509 0.0640
C9 -0.2669 -0.0134 0.1837
C10 -0.1689 -0.1120 0.1869
S11 0.1797 0.0884 0.0922
C12 0.2139 0.1794 -0.0569
O13 0.0897 0.2006 -0.1257
C14 0.1017 0.2626 -0.2440
F15 -0.0190 0.2758 -0.2959
F16 0.1777 0.1950 -0.3304
F17 0.1562 0.3845 -0.2323
H18 0.1323 -0.1402 0.2218
H19 0.2235 -0.2576 0.1247
H20 -0.0128 -0.3284 0.1468
H21 0.0273 -0.2932 -0.0211
H22 -0.0780 -0.1097 -0.1389
H23 -0.2517 0.0654 -0.1453
H24 -0.3729 0.1278 0.0614
H25 -0.3195 0.0132 0.2743
H26 -0.1457 -0.1616 0.2804
H27 0.2579 0.2749 -0.0293
H28 0.2811 0.1204 -0.1190